# Computed bond lengths and angles (gas phase, atoms numbered as in the SMILES, hydrogens last)

## O=C(COC(F)(F)F)OO

bond	length (Å)
O1=C2	1.199
C2-C3	1.514
C3-O4	1.414
O4-C5	1.347
C5-F6	1.334
C5-F7	1.314
C5-F8	1.337
C2-O9	1.342
O9-O10	1.437

angle	value (degrees)
O1-C2-C3	127.3
O1-C2-O9	123.7
C3-C2-O9	109.0
C2-C3-O4	111.1
C3-O4-C5	114.7
O4-C5-F6	112.4
O4-C5-F7	108.2
O4-C5-F8	111.8
F6-C5-F7	109.2
F6-C5-F8	106.6
F7-C5-F8	108.6
C2-O9-O10	110.4

## C/C=C/C=N

bond	length (Å)
C1-C2	1.492
C2=C3	1.338
C3-C4	1.456
C4=N5	1.278

angle	value (degrees)
C1-C2-C3	124.8
C2-C3-C4	122.1
C3-C4-N5	121.0